Computed effects of one substituent (gas phase, 298.15 K, ±0.02 eV)

Bond dissociation enthalpy:

| substituent | molecule | product | bond dissociation enthalpy (eV) |
| --- | --- | --- | --- |
| dimethylamino | CC(CCN(C)C)S(C)(=O)=O | [CH2]C(CCN(C)C)S(C)(=O)=O + [H] | 4.363 |
| ethynyl | C#CCCC(C)S(C)(=O)=O | C#CCCC([CH2])S(C)(=O)=O + [H] | 4.361 |
| H | CCC(C)S(C)(=O)=O | [CH2]C(CC)S(C)(=O)=O + [H] | 4.360 |
| nitro | CC(CC[N+](=O)[O-])S(C)(=O)=O | [CH2]C(CC[N+](=O)[O-])S(C)(=O)=O + [H] | 4.407 |
| acetamido | CC(=O)NCCC(C)S(C)(=O)=O | [CH2]C(CCNC(C)=O)S(C)(=O)=O + [H] | 4.417 |
| amino | CC(CCN)S(C)(=O)=O | [CH2]C(CCN)S(C)(=O)=O + [H] | 4.357 |
| trifluoromethyl | CC(CCC(F)(F)F)S(C)(=O)=O | [CH2]C(CCC(F)(F)F)S(C)(=O)=O + [H] | 4.369 |
| cyclopropyl | CC(CCC1CC1)S(C)(=O)=O | [CH2]C(CCC1CC1)S(C)(=O)=O + [H] | 4.364 |
| hydroxy | CC(CCO)S(C)(=O)=O | [CH2]C(CCO)S(C)(=O)=O + [H] | 4.385 |
| hydroxymethyl | CC(CCCO)S(C)(=O)=O | [CH2]C(CCCO)S(C)(=O)=O + [H] | 4.380 |
| carboxy | CC(CCC(=O)O)S(C)(=O)=O | [CH2]C(CCC(=O)O)S(C)(=O)=O + [H] | 4.391 |
| methylthio | CSCCC(C)S(C)(=O)=O | [CH2]C(CCSC)S(C)(=O)=O + [H] | 4.358 |
| aminomethyl | CC(CCCN)S(C)(=O)=O | [CH2]C(CCCN)S(C)(=O)=O + [H] | 4.388 |
| acetyl | CC(=O)CCC(C)S(C)(=O)=O | [CH2]C(CCC(C)=O)S(C)(=O)=O + [H] | 4.383 |
| phenyl | CC(CCc1ccccc1)S(C)(=O)=O | [CH2]C(CCc1ccccc1)S(C)(=O)=O + [H] | 4.411 |
| cyano | CC(CCC#N)S(C)(=O)=O | [CH2]C(CCC#N)S(C)(=O)=O + [H] | 4.396 |
| ethyl | CCCCC(C)S(C)(=O)=O | [CH2]C(CCCC)S(C)(=O)=O + [H] | 4.360 |
| acetoxy | CC(=O)OCCC(C)S(C)(=O)=O | [CH2]C(CCOC(C)=O)S(C)(=O)=O + [H] | 4.415 |
| carbamoyl | CC(CCC(N)=O)S(C)(=O)=O | [CH2]C(CCC(N)=O)S(C)(=O)=O + [H] | 4.390 |
| vinyl | C=CCCC(C)S(C)(=O)=O | [CH2]C(CCC=C)S(C)(=O)=O + [H] | 4.417 |
| methyl | CCCC(C)S(C)(=O)=O | [CH2]C(CCC)S(C)(=O)=O + [H] | 4.359 |
| methoxycarbonyl | COC(=O)CCC(C)S(C)(=O)=O | [CH2]C(CCC(=O)OC)S(C)(=O)=O + [H] | 4.383 |
| isopropyl | CC(C)CCC(C)S(C)(=O)=O | [CH2]C(CCC(C)C)S(C)(=O)=O + [H] | 4.365 |
| methylsulfonyl | CC(CCS(C)(=O)=O)S(C)(=O)=O | [CH2]C(CCS(C)(=O)=O)S(C)(=O)=O + [H] | 4.403 |
| tert-butyl | CC(CCC(C)(C)C)S(C)(=O)=O | [CH2]C(CCC(C)(C)C)S(C)(=O)=O + [H] | 4.357 |
| formyl | CC(CCC=O)S(C)(=O)=O | [CH2]C(CCC=O)S(C)(=O)=O + [H] | 4.383 |
| methoxy | COCCC(C)S(C)(=O)=O | [CH2]C(CCOC)S(C)(=O)=O + [H] | 4.402 |
| mercapto | CC(CCS)S(C)(=O)=O | [CH2]C(CCS)S(C)(=O)=O + [H] | 4.394 |
| chloro | CC(CCCl)S(C)(=O)=O | [CH2]C(CCCl)S(C)(=O)=O + [H] | 4.362 |
| fluoro | CC(CCF)S(C)(=O)=O | [CH2]C(CCF)S(C)(=O)=O + [H] | 4.357 |
| bromo | CC(CCBr)S(C)(=O)=O | [CH2]C(CCBr)S(C)(=O)=O + [H] | 4.379 |
| benzyl | CC(CCCc1ccccc1)S(C)(=O)=O | [CH2]C(CCCc1ccccc1)S(C)(=O)=O + [H] | 4.358 |

| substituent | molecule | product | bond dissociation enthalpy (eV) |
| --- | --- | --- | --- |
| dimethylamino | CC(=O)Oc1ccncc1N(C)C | CC(=O)Oc1[c]cncc1N(C)C + [H] | 4.967 |
| nitro | CC(=O)Oc1ccncc1[N+](=O)[O-] | CC(=O)Oc1[c]cncc1[N+](=O)[O-] + [H] | 5.017 |
| acetyl | CC(=O)Oc1ccncc1C(C)=O | CC(=O)Oc1[c]cncc1C(C)=O + [H] | 5.006 |
| isopropyl | CC(=O)Oc1ccncc1C(C)C | CC(=O)Oc1[c]cncc1C(C)C + [H] | 4.957 |
| vinyl | C=Cc1cnccc1OC(C)=O | C=Cc1cnc[c]c1OC(C)=O + [H] | 4.939 |
| aminomethyl | CC(=O)Oc1ccncc1CN | CC(=O)Oc1[c]cncc1CN + [H] | 4.981 |
| chloro | CC(=O)Oc1ccncc1Cl | CC(=O)Oc1[c]cncc1Cl + [H] | 4.988 |
| fluoro | CC(=O)Oc1ccncc1F | CC(=O)Oc1[c]cncc1F + [H] | 4.985 |
| methoxycarbonyl | COC(=O)c1cnccc1OC(C)=O | COC(=O)c1cnc[c]c1OC(C)=O + [H] | 5.012 |
| tert-butyl | CC(=O)Oc1ccncc1C(C)(C)C | CC(=O)Oc1[c]cncc1C(C)(C)C + [H] | 4.935 |
| hydroxymethyl | CC(=O)Oc1ccncc1CO | CC(=O)Oc1[c]cncc1CO + [H] | 4.987 |
| formyl | CC(=O)Oc1ccncc1C=O | CC(=O)Oc1[c]cncc1C=O + [H] | 5.015 |
| bromo | CC(=O)Oc1ccncc1Br | CC(=O)Oc1[c]cncc1Br + [H] | 4.984 |
| carboxy | CC(=O)Oc1ccncc1C(=O)O | CC(=O)Oc1[c]cncc1C(=O)O + [H] | 5.016 |
| cyclopropyl | CC(=O)Oc1ccncc1C1CC1 | CC(=O)Oc1[c]cncc1C1CC1 + [H] | 4.984 |
| methylsulfonyl | CC(=O)Oc1ccncc1S(C)(=O)=O | CC(=O)Oc1[c]cncc1S(C)(=O)=O + [H] | 5.010 |
| methoxy | COc1cnccc1OC(C)=O | COc1cnc[c]c1OC(C)=O + [H] | 4.978 |
| methyl | CC(=O)Oc1ccncc1C | CC(=O)Oc1[c]cncc1C + [H] | 4.931 |
| trifluoromethyl | CC(=O)Oc1ccncc1C(F)(F)F | CC(=O)Oc1[c]cncc1C(F)(F)F + [H] | 4.955 |
| H | CC(=O)Oc1ccncc1 | CC(=O)Oc1[c]cncc1 + [H] | 4.935 |
| acetoxy | CC(=O)Oc1ccncc1OC(C)=O | CC(=O)Oc1[c]cncc1OC(C)=O + [H] | 4.955 |
| mercapto | CC(=O)Oc1ccncc1S | CC(=O)Oc1[c]cncc1S + [H] | 4.958 |
| phenyl | CC(=O)Oc1ccncc1-c1ccccc1 | CC(=O)Oc1[c]cncc1-c1ccccc1 + [H] | 4.989 |
| benzyl | CC(=O)Oc1ccncc1Cc1ccccc1 | CC(=O)Oc1[c]cncc1Cc1ccccc1 + [H] | 4.982 |
| ethyl | CCc1cnccc1OC(C)=O | CCc1cnc[c]c1OC(C)=O + [H] | 4.941 |
| amino | CC(=O)Oc1ccncc1N | CC(=O)Oc1[c]cncc1N + [H] | 4.974 |
| carbamoyl | CC(=O)Oc1ccncc1C(N)=O | CC(=O)Oc1[c]cncc1C(N)=O + [H] | 5.009 |
| hydroxy | CC(=O)Oc1ccncc1O | CC(=O)Oc1[c]cncc1O + [H] | 4.962 |
| cyano | CC(=O)Oc1ccncc1C#N | CC(=O)Oc1[c]cncc1C#N + [H] | 5.026 |
| acetamido | CC(=O)Nc1cnccc1OC(C)=O | CC(=O)Nc1cnc[c]c1OC(C)=O + [H] | 4.928 |
| methylthio | CSc1cnccc1OC(C)=O | CSc1cnc[c]c1OC(C)=O + [H] | 4.978 |
| ethynyl | C#Cc1cnccc1OC(C)=O | C#Cc1cnc[c]c1OC(C)=O + [H] | 5.003 |

Proton affinity:

| substituent | molecule | product | proton affinity (eV) |
| --- | --- | --- | --- |
| 4-aminophenyl | Nc1ccc(CC(=O)OCB(O)O)cc1 | Nc1ccc(CC(=[OH+])OCB(O)O)cc1 | 9.165 |
| vinyl | C=CCC(=O)OCB(O)O | C=CCC(=[OH+])OCB(O)O | 8.877 |
| carbamoyl | NC(=O)CC(=O)OCB(O)O | NC(=O)CC(=[OH+])OCB(O)O | 8.678 |
| H | CC(=O)OCB(O)O | CC(=[OH+])OCB(O)O | 8.750 |
| tert-butyl | CC(C)(C)CC(=O)OCB(O)O | CC(C)(C)CC(=[OH+])OCB(O)O | 8.935 |
| trimethylsilyl | C[Si](C)(C)CC(=O)OCB(O)O | C[Si](C)(C)CC(=[OH+])OCB(O)O | 9.082 |
| methoxymethyl | COCCC(=O)OCB(O)O | COCCC(=[OH+])OCB(O)O | 9.186 |